## Calculated weakest bonds of unstable molecules (isolated molecules, 298.15 K, ±0.02 eV)

| molecule | weakest bond | bond dissociation enthalpy (eV) |
| --- | --- | --- |
| CC1CCN([N+](=O)[O-])C(=O)C1 | N-N | 1.949 |
| COOC1CCCC(Cl)C1 | O-O | 1.722 |
| O=C(O)C1CC(=O)N([N+](=O)[O-])C1 | N-N | 1.978 |
| C#CC1CCN([N+](=O)[O-])C(=O)C1 | N-N | 1.935 |
| CC(OO)C1CC1 | O-O | 1.953 |
| CC(=O)OOC(=O)CCN | O-O | 1.552 |